**Enthalpies of isomers, calculated (gas phase, 298.15 K, from a machine-learned potential, ±0.011 eV)**

C10H16O:

isomer: ΔH relative to the lowest isomer listed (eV)
CC(C)(C)/C=C\C=C/[C@H]1CO1: 0.258
CC(C)(C)/C=C\C=C\[C@H]1CO1: 0.179
CC(C)(C)/C=C/C=C\[C@H]1CO1: 0.118
CC(C)(C)/C=C/C=C/[C@H]1CO1: 0.000

C6H10O4S:

COC(=O)/C=C/CS(C)(=O)=O: 0.035
COC(=O)/C=C\CS(C)(=O)=O: 0.000

C15H21F3N2O4:

OC[C@H]([C@H]1C[C@]2(O)C[C@@H](O)[C@@]2(CNc2cc[nH]c2)CO1)C(F)(F)F: 0.797
OC[C@H]([C@H]1C[C@@]2(O)C[C@H](O)[C@]2(CNc2cc[nH]c2)CO1)C(F)(F)F: 0.699
OC[C@H]([C@H]1C[C@]2(O)C[C@@H](O)[C@]2(CNc2cc[nH]c2)CO1)C(F)(F)F: 0.014
OC[C@H]([C@H]1C[C@]2(O)C[C@H](O)[C@]2(CNc2cc[nH]c2)CO1)C(F)(F)F: 0.000

C18H30FNS:

CC(C)[C@H]1CC[C@H](C)C[C@@](C)(CNc2csc(F)c2)CC1: 0.076
CC(C)[C@H]1CC[C@H](C)C[C@](C)(CNc2csc(F)c2)CC1: 0.029
CC(C)[C@H]1CC[C@@H](C)C[C@@](C)(CNc2csc(F)c2)CC1: 0.012
CC(C)[C@H]1CC[C@@H](C)C[C@](C)(CNc2csc(F)c2)CC1: 0.000